Reaction enthalpies from bond strengths (computed, gas phase, 298.15 K, bond dissociation enthalpies in kcal/mol, ±0.6 kcal/mol):

OB(O)C(c1ccccc1)c1ccncc1 + ClCl → Clc1ccncc1 + OB(O)C(Cl)c1ccccc1: ΔH -20.9 kcal/mol
  broken: C-C in OB(O)C(c1ccccc1)c1ccncc1 86.3, Cl-Cl in ClCl 57.8
  formed: C-Cl in Clc1ccncc1 96.0, C-Cl in OB(O)C(Cl)c1ccccc1 69.0

OC(S)c1ccccc1 + S → Sc1ccccc1 + OCS: ΔH 6.5 kcal/mol
  broken: C-C in OC(S)c1ccccc1 96.1, S-H in S 90.9
  formed: C-S in Sc1ccccc1 87.6, C-H in OCS 92.9

[SiH3]Cc1ccccc1 + F → Fc1ccccc1 + C[SiH3]: ΔH 9.4 kcal/mol
  broken: C-C in [SiH3]Cc1ccccc1 101.2, F-H in F 136.3
  formed: C-F in Fc1ccccc1 126.6, C-H in C[SiH3] 101.5

c1ccc(C(c2ccco2)C2CC2)cc1 + Cl → Clc1ccccc1C(c1ccco1)C1CC1 + [H][H]: ΔH 14.4 kcal/mol
  broken: C-H in c1ccc(C(c2ccco2)C2CC2)cc1 112.3, Cl-H in Cl 103.0
  formed: C-Cl in Clc1ccccc1C(c1ccco1)C1CC1 96.8, H-H in [H][H] 104.1